## Reaction enthalpies from bond strengths (calculated, isolated molecules, 298.15 K, bond dissociation enthalpies in kJ/mol, ±2 kJ/mol)

CC(C)(C)C1OC1C1CC1 + O -> OC1OC1C1CC1 + CC(C)C; broken C-C in CC(C)(C)C1OC1C1CC1 394, O-H in O 496; formed C-O in OC1OC1C1CC1 445, C-H in CC(C)C 405; ΔH 890 - 850 = 40 kJ/mol